## Reaction energies, computed (gas phase, 298.15 K, ±0.5 to 1 kcal/mol)

reaction: type; ΔH (kcal/mol); ΔG (kcal/mol); log10 K
NC(N1CNC(S)C1(C(=O)O)C(=O)O)S(N)(=O)=O + methanol (CO) → COC(=O)C1(C(=O)O)C(S)NCN1C(N)S(N)(=O)=O + water (O): esterification with methanol; 2.7; 4.2; -3.1
NC(N1CNC(S)C1(C(=O)O)C(=O)O)S(N)(=O)=O + methylamine (CN) → CNC(=O)C1(C(=O)O)C(S)NCN1C(N)S(N)(=O)=O + water (O): condensation of the acid with methylamine; -7.9; -7.4; 5.4
O=C(O)c1c[nH]c2cc(C(F)(F)F)ccc12 + methane (C) → Cc1c[nH]c2cc(C(F)(F)F)ccc12 + formic acid (O=CO): exchange of groups with methane; 11.8; 9.3; -6.8
O=C(O)c1c[nH]c2cc(C(F)(F)F)ccc12 → FC(F)(F)c1ccc2cc[nH]c2c1 + carbon dioxide (O=C=O): loss of carbon dioxide; -1.8; -12.6; 9.2
O=C(CBr)CC(F)(F)F + water (O) → OC(O)(CBr)CC(F)(F)F: hydration of the carbonyl group; -8.3; 3.9; -2.8
O=C(CBr)CC(F)(F)F + methanol (CO) → COC(O)(CBr)CC(F)(F)F: addition of methanol to the carbonyl group; -12.2; 1.6; -1.2
CSCNCc1ccccc1 + hydrogen peroxide (OO) → CS(=O)CNCc1ccccc1 + water (O): oxidation of the sulfur atom with hydrogen peroxide; -53.5; -51.8; 37.9
CSCNCc1ccccc1 + chlorine (ClCl) → CSCNCc1ccc(Cl)cc1 + hydrogen chloride (Cl): chlorination of the aromatic ring; -29.5; -29.0; 21.2
O=C(NC1CCCCO1)c1cccc2ccccc12 + chlorine (ClCl) → O=C(NC1CCCC(Cl)O1)c1cccc2ccccc12 + hydrogen chloride (Cl): chlorination of a saturated carbon; -33.1; -32.2; 23.6
O=C(NC1CCCCO1)c1cccc2ccccc12 + methane (C) → 1-methylnaphthalene (Cc1cccc2ccccc12) + O=CNC1CCCCO1: exchange of groups with methane; 7.1; 4.0; -2.9
NCNC(=O)c1cccc(C(=O)O)c1 + methanol (CO) → COC(=O)c1cccc(C(=O)NCN)c1 + water (O): esterification with methanol; -5.0; -3.8; 2.8
NCNC(=O)c1cccc(C(=O)O)c1 → NCNC(=O)c1ccccc1 + carbon dioxide (O=C=O): loss of carbon dioxide; -3.9; -14.7; 10.8
CC(=O)OC(=O)C=CC(O)C#N + hydrogen chloride (Cl) → CC(=O)OC(=O)CC(Cl)C(O)C#N: addition of hydrogen chloride to the C=C bond; -15.7; -3.9; 2.9
CC(=O)OC(=O)C=CC(O)C#N + methane (C) → C=CC(=O)OC(C)=O + CC(O)C#N: exchange of groups with methane; 1.5; -0.8; 0.6
CC(=O)N1CCN(C=O)CC1 + methane (C) → ethane (CC) + O=CN1CCN(C=O)CC1: exchange of groups with methane; 6.7; 5.8; -4.2
CC(=O)N1CCN(C=O)CC1 + chlorine (ClCl) → CC(=O)N1CCN(C=O)CC1Cl + hydrogen chloride (Cl): chlorination of a saturated carbon; -31.7; -30.9; 22.7
C=NCSC + chlorine (ClCl) → C=NCSCCl + hydrogen chloride (Cl): chlorination of a saturated carbon; -27.9; -27.2; 19.9
C=NCSC + chlorine (ClCl) → C=NC(Cl)SC + hydrogen chloride (Cl): chlorination of a saturated carbon; -30.4; -29.5; 21.6
CS(=O)CP + chlorine (ClCl) → O=S(CP)CCl + hydrogen chloride (Cl): chlorination of a saturated carbon; -25.3; -24.6; 18.0
CS(=O)CP + chlorine (ClCl) → CS(=O)C(P)Cl + hydrogen chloride (Cl): chlorination of a saturated carbon; -25.9; -25.4; 18.6
COC(=O)CC(=O)C(=O)Cc1cccs1 + methylamine (CN) → CN=C(CC(=O)OC)C(=O)Cc1cccs1 + water (O): imine formation with methylamine; -4.5; -3.3; 2.4
COC(=O)CC(=O)C(=O)Cc1cccs1 + hydroxylamine (NO) → COC(=O)CC(=NO)C(=O)Cc1cccs1 + water (O): oxime formation; -14.0; -12.1; 8.9
CC(=O)CCC(=O)C(O)C(F)(F)F + hydroxylamine (NO) → CC(CCC(=O)C(O)C(F)(F)F)=NO + water (O): oxime formation; -8.9; -7.0; 5.1
CC(=O)CCC(=O)C(O)C(F)(F)F + methane (C) → CC(=O)C(O)C(F)(F)F + 2-butanone (CCC(C)=O): exchange of groups with methane; 4.7; 1.4; -1.0